Reaction energies, computed (gas phase, 298.15 K, ±0.03 eV)

reaction	type	reaction enthalpy (eV)	Gibbs energy of reaction (eV)
C=CCC#CC[N+](=O)[O-] + methane (C) → allylacetylene (C#CCC=C) + CC[N+](=O)[O-]	exchange of groups with methane	0.083	0.007
C=CCC#CC[N+](=O)[O-] + hydrogen bromide (Br) → CC(Br)CC#CC[N+](=O)[O-]	addition of hydrogen bromide to the C=C bond	-0.847	-0.374
C=CCC#CC[N+](=O)[O-] + methane (C) → ethylene (C=C) + CCC#CC[N+](=O)[O-]	exchange of groups with methane	0.236	0.177
C=CCC#CC[N+](=O)[O-] + chlorine (ClCl) → C=CCC#CC(Cl)[N+](=O)[O-] + hydrogen chloride (Cl)	chlorination of a saturated carbon	-0.943	-0.917
CSCC(=O)OCCN + methane (C) → CCSC + NCCOC=O	exchange of groups with methane	0.393	0.281
CSCC(=O)OCCN + methane (C) → CCOC(=O)CSC + methylamine (CN)	exchange of groups with methane	0.222	0.126
CSCC(=O)OCCN + water (O) → CSCC(=O)O + ethanolamine (NCCO)	hydrolysis of the C(=O)-O bond	0.159	0.094
CSCC(=O)OCCN + hydrogen peroxide (OO) → CS(=O)CC(=O)OCCN + water (O)	oxidation of the sulfur atom with hydrogen peroxide	-2.297	-2.194
C=CCC(C)(O)O → C=CCC(=C)O + water (O)	loss of water	0.808	0.300
C=CCC(C)(O)O + hydrogen chloride (Cl) → CC(Cl)CC(C)(O)O	addition of hydrogen chloride to the C=C bond	-0.735	-0.256
C=CCC(C)(O)O + hydrogen ([H][H]) → CCCC(C)(O)O	hydrogenation of the C=C bond	-1.237	-0.873
C=CCC(C)(O)O → C=CC=C(C)O + water (O)	loss of water	0.558	0.047
CN(C)CNCCl + chlorine (ClCl) → CN(C)CNC(Cl)Cl + hydrogen chloride (Cl)	chlorination of a saturated carbon	-1.161	-1.134
CN(C)CNCCl + water (O) → CN(C)CNCO + hydrogen chloride (Cl)	exchange of chlorine for hydroxyl	0.135	0.194
CN(C)CNCCl + chlorine (ClCl) → CN(CCl)CNCCl + hydrogen chloride (Cl)	chlorination of a saturated carbon	-1.454	-1.444
C=COC(=O)CC#CC + 1,3-butadiene (C=CC=C) → CC#CCC(=O)OC1CC=CCC1	Diels-Alder reaction with 1,3-butadiene	-1.819	-1.164
C=COC(=O)CC#CC + hydrogen bromide (Br) → CC#CCC(=O)OCCBr	addition of hydrogen bromide to the C=C bond	-0.681	-0.206
C=COC(=O)CC#CC + hydrogen chloride (Cl) → CC#CCC(=O)OCCCl	addition of hydrogen chloride to the C=C bond	-0.592	-0.116
C=COC(=O)CC#CC + water (O) → CC#CCC(=O)OCCO	addition of water to the C=C bond	-0.403	0.092
O=CC1CCN(S)C1 + water (O) → OC(O)C1CCN(S)C1	hydration of the carbonyl group	-0.423	0.107
O=CC1CCN(S)C1 + methylamine (CN) → CN=CC1CCN(S)C1 + water (O)	imine formation with methylamine	-0.221	-0.160
O=CC1CCN(S)C1 + chlorine (ClCl) → O=CC1CN(S)CC1Cl + hydrogen chloride (Cl)	chlorination of a saturated carbon	-1.257	-1.229
O=CC1CCN(S)C1 + hydrogen cyanide (C#N) → N#CC(O)C1CCN(S)C1	addition of hydrogen cyanide to the carbonyl group	-0.622	-0.134
CC(=O)NC=CC=N + hydrogen chloride (Cl) → CC(=O)NC(Cl)CC=N	addition of hydrogen chloride to the C=C bond	-0.159	0.252
CC(=O)NC=CC=N + methane (C) → C=N + CC=CNC(C)=O	exchange of groups with methane	0.748	0.629
CC(=O)NC=CC=N + hydrogen chloride (Cl) → CC(=O)NCC(Cl)C=N	addition of hydrogen chloride to the C=C bond	-0.168	0.267
CC(=O)NC=CC=N + hydrogen ([H][H]) → CC(=O)NCCC=N	hydrogenation of the C=C bond	-0.847	-0.495
N#CC=CCC(F)(F)F + hydrogen bromide (Br) → N#CC(Br)CCC(F)(F)F	addition of hydrogen bromide to the C=C bond	-0.497	-0.025
N#CC=CCC(F)(F)F + water (O) → N#CCC(O)CC(F)(F)F	addition of water to the C=C bond	-0.454	0.046
N#CC=CCC(F)(F)F + bromine (BrBr) → N#CC(Br)C(Br)CC(F)(F)F	addition of bromine to the C=C bond	-0.816	-0.308
N#CC=CCC(F)(F)F + water (O) → NC(=O)C=CCC(F)(F)F	addition of water to the C≡N bond	-0.778	-0.316